Electron affinities of radicals, calculated (gas phase, 298.15 K, from a machine-learned potential, ±1.9 kJ/mol)

radical: anion; electron affinity (kJ/mol)
CP(C)C1[CH]C(=O)N1: CP(C)C1[CH-]C(=O)N1; 189
CP(C)C1CC(=O)[N]1: CP(C)C1CC(=O)[N-]1; 277